Conformers (computed, isolated molecules, atoms numbered as in the SMILES, hydrogens last, ±0.1 kcal/mol)

CC(=O)Nc1nnc2n[nH]nc2c1C(C)=O:

conformer,shape,ΔE (kcal/mol)
1,C1-C2-N4-C5 1°; C2-N4-C5-N6 -2°; C12-C13-C14-C15 0°; hydrogen bond N4-H···O16 1.83 Å,0.00
2,C1-C2-N4-C5 -171°; C2-N4-C5-N6 139°; C12-C13-C14-C15 -53°,0.11
3,C1-C2-N4-C5 -175°; C2-N4-C5-N6 36°; C12-C13-C14-C15 -9°; hydrogen bond N4-H···O16 1.85 Å,2.29
4,C1-C2-N4-C5 167°; C2-N4-C5-N6 -140°; C12-C13-C14-C15 -130°,3.35

CC(=O)Nc1nncc(B(O)O)n1:

conformer,shape,ΔE (kcal/mol)
1,C1-C2-N4-C5 -179°; C2-N4-C5-N6 179°; C8-C9-B10-O11 0°; C9-B10-O11-H19 180°; C9-B10-O12-H20 0°; hydrogen bond O12-H···N13 2.24 Å,0.00
2,C1-C2-N4-C5 0°; C2-N4-C5-N6 -179°; C8-C9-B10-O11 0°; C9-B10-O11-H19 -179°; C9-B10-O12-H20 -180°,5.07
3,C1-C2-N4-C5 -1°; C2-N4-C5-N6 1°; C8-C9-B10-O11 0°; C9-B10-O11-H19 -180°; C9-B10-O12-H20 -180°,5.33
4,C1-C2-N4-C5 -179°; C2-N4-C5-N6 -24°; C8-C9-B10-O11 0°; C9-B10-O11-H19 0°; C9-B10-O12-H20 0°; hydrogen bond O12-H···N13 2.26 Å,7.19
5,C1-C2-N4-C5 180°; C2-N4-C5-N6 8°; C8-C9-B10-O11 -2°; C9-B10-O11-H19 -180°; C9-B10-O12-H20 -180°,9.96

CC(=O)Nc1nncc(C(=O)c2ccncc2)c1C(=O)N/C=N\O:

conformer,shape,ΔE (kcal/mol)
1,C1-C2-N4-C5 -171°; C2-N4-C5-N6 139°; C8-C9-C10-O11 -57°; C9-C10-C12-C13 166°; C9-C18-C19-O20 116°,0.00
2,C1-C2-N4-C5 -174°; C2-N4-C5-N6 138°; C8-C9-C10-O11 122°; C9-C10-C12-C13 167°; C9-C18-C19-O20 116°,1.56
3,C1-C2-N4-C5 -172°; C2-N4-C5-N6 137°; C8-C9-C10-O11 123°; C9-C10-C12-C13 165°; C9-C18-C19-O20 116°,1.62
4,C1-C2-N4-C5 -170°; C2-N4-C5-N6 136°; C8-C9-C10-O11 102°; C9-C10-C12-C13 -13°; C9-C18-C19-O20 -46°,2.41
5,C1-C2-N4-C5 17°; C2-N4-C5-N6 117°; C8-C9-C10-O11 -58°; C9-C10-C12-C13 166°; C9-C18-C19-O20 -34°,2.92

CC(=O)Nc1nncc(CCCNc2ncnn2C=O)n1:

conformer,shape,ΔE (kcal/mol)
1,C1-C2-N4-C5 -1°; C2-N4-C5-N6 -5°; C8-C9-C10-C11 170°; C9-C10-C11-C12 74°; C10-C11-C12-N13 -165°; hydrogen bond N4-H···N15 2.05 Å; hydrogen bond N13-H···O20 2.04 Å,0.00
2,C1-C2-N4-C5 3°; C2-N4-C5-N6 171°; C8-C9-C10-C11 -126°; C9-C10-C11-C12 65°; C10-C11-C12-N13 -174°; hydrogen bond N13-H···O20 2.09 Å,1.18
3,C1-C2-N4-C5 -1°; C2-N4-C5-N6 1°; C8-C9-C10-C11 20°; C9-C10-C11-C12 66°; C10-C11-C12-N13 -175°; hydrogen bond N13-H···O20 2.09 Å,2.25
4,C1-C2-N4-C5 -1°; C2-N4-C5-N6 -179°; C8-C9-C10-C11 107°; C9-C10-C11-C12 173°; C10-C11-C12-N13 -178°; hydrogen bond N13-H···O20 2.09 Å,2.72
5,C1-C2-N4-C5 1°; C2-N4-C5-N6 1°; C8-C9-C10-C11 88°; C9-C10-C11-C12 178°; C10-C11-C12-N13 -180°; hydrogen bond N13-H···O20 2.09 Å,2.95

CC(=O)Nc1nncc(S(C)(=O)=O)c1N(C)c1nc(Cl)no1:

conformer,shape,ΔE (kcal/mol)
1,C1-C2-N4-C5 174°; C2-N4-C5-N6 -124°; C8-C9-S10-C11 -108°; C9-C14-N15-C16 77°; C14-N15-C17-N18 15°,0.00
2,C1-C2-N4-C5 170°; C2-N4-C5-N6 -122°; C8-C9-S10-C11 -113°; C9-C14-N15-C16 76°; C14-N15-C17-N18 -164°,0.46
3,C1-C2-N4-C5 5°; C2-N4-C5-N6 7°; C8-C9-S10-C11 78°; C9-C14-N15-C16 -94°; C14-N15-C17-N18 -168°,0.87
4,C1-C2-N4-C5 -175°; C2-N4-C5-N6 127°; C8-C9-S10-C11 25°; C9-C14-N15-C16 -63°; C14-N15-C17-N18 -5°,2.77

CC(=O)Nc1nncc2ccccc12:

conformer,shape,ΔE (kcal/mol)
1,C1-C2-N4-C5 -164°; C2-N4-C5-N6 125°,0.00
2,C1-C2-N4-C5 164°; C2-N4-C5-N6 -126°,0.06
3,C1-C2-N4-C5 -1°; C2-N4-C5-N6 1°,0.90
4,C1-C2-N4-C5 -11°; C2-N4-C5-N6 -113°,3.10